# Computed heats of reaction (isolated molecules, 298.15 K, ±0.7 kcal/mol)

{"reaction": "COc1ncccc1P(C)CCl + hydrogen chloride, Cl -> COc1ncccc1P(C)C + chlorine, ClCl", "heat_of_reaction_kcal_per_mol": 27.5}
{"reaction": "COc1ncc([N+](=O)[O-])cc1P(C)C + water, O -> COc1ncccc1P(C)C + nitric acid, O[N+](=O)[O-]", "heat_of_reaction_kcal_per_mol": 30.0}
{"reaction": "COc1nccc([N+](=O)[O-])c1P(C)C + water, O -> COc1ncccc1P(C)C + nitric acid, O[N+](=O)[O-]", "heat_of_reaction_kcal_per_mol": 23.7}
{"reaction": "CP(C)c1cccnc1OCCl + hydrogen chloride, Cl -> COc1ncccc1P(C)C + chlorine, ClCl", "heat_of_reaction_kcal_per_mol": 29.8}
{"reaction": "COc1nc(Cl)ccc1P(C)C + hydrogen chloride, Cl -> COc1ncccc1P(C)C + chlorine, ClCl", "heat_of_reaction_kcal_per_mol": 30.9}
{"reaction": "COc1nccc(Cl)c1P(C)C + hydrogen chloride, Cl -> COc1ncccc1P(C)C + chlorine, ClCl", "heat_of_reaction_kcal_per_mol": 26.7}